## Bond dissociation enthalpies, calculated (isolated molecules, 298.15 K, machine-learned potential, ±0.5 kcal/mol)

### C#CC=CCOC(C)=O

bond,radicals formed,bond dissociation enthalpy (kcal/mol)
C-O,C#CC=C[CH2] + CC([O])=O,69.2
C-H,C#CC=C[CH]OC(C)=O + [H],79.2
C-C,C#CC=CCO[C]=O + [CH3],94.4
C-H,C#CC=CCOC([CH2])=O + [H],98.5
C-O,C#CC=CC[O] + C[C]=O,99.9
C-H,C#C[C]=CCOC(C)=O + [H],102.1
C-C,[CH]=CC#C + [CH2]OC(C)=O,102.1
C-H,C#CC=[C]COC(C)=O + [H],112.0
C-H,[C]#CC=CCOC(C)=O + [H],130.9
C-C,[C]#C + [CH]=CCOC(C)=O,138.5

### C#CC=CCSC

bond,radicals formed,bond dissociation enthalpy (kcal/mol)
C-S,C#CC=C[CH2] + C[S],56.0
C-S,C#CC=CC[S] + [CH3],75.3
C-H,C#CC=C[CH]SC + [H],79.3
C-H,C#CC=CCS[CH2] + [H],94.4
C-C,[CH]=CC#C + [CH2]SC,97.4
C-H,C#C[C]=CCSC + [H],102.4
C-H,C#CC=[C]CSC + [H],111.2
C-H,[C]#CC=CCSC + [H],129.5
C-C,[C]#C + [CH]=CCSC,139.4

### C#CCC=CC(F)(F)F

bond,radicals formed,bond dissociation enthalpy (kcal/mol)
C-H,C#C[CH]C=CC(F)(F)F + [H],79.8
C-C,C#C[CH2] + [CH]=CC(F)(F)F,91.9
C-C,[C]#C + [CH2]C=CC(F)(F)F,110.8
C-C,[CH]=CCC#C + F[C](F)F,110.9
C-H,C#CC[C]=CC(F)(F)F + [H],111.3
C-H,C#CCC=[C]C(F)(F)F + [H],115.2
C-F,C#CCC=C[C](F)F + [F],118.3
C-H,[C]#CCC=CC(F)(F)F + [H],133.7

### C#CCC=CCC(=C)C

bond,radicals formed,bond dissociation enthalpy (kcal/mol)
C-H,C#C[CH]C=CCC(=C)C + [H],78.5
C-H,C#CCC=C[CH]C(=C)C + [H],78.6
C-C,C#CCC=C[CH2] + C=[C]C,84.3
C-C,[CH]=CCC#C + [CH2]C(=C)C,88.8
C-H,C#CCC=CCC([CH2])=C + [H],89.3
C-C,C#C[CH2] + [CH]=CCC(=C)C,89.8
C-C,C#CCC=CC[C]=C + [CH3],99.7
C-H,C#CCC=[C]CC(=C)C + [H],109.2
C-H,C#CC[C]=CCC(=C)C + [H],109.8
C-C,[C]#C + [CH2]C=CCC(=C)C,110.1
C-H,[CH]=C(C)CC=CCC#C + [H],112.1
C-H,[C]#CCC=CCC(=C)C + [H],133.4

### C#CCC=CCC1CC1

bond,radicals formed,bond dissociation enthalpy (kcal/mol)
C-H,C#C[CH]C=CCC1CC1 + [H],78.5
C-H,C#CCC=C[CH]C1CC1 + [H],84.0
C-C,C#CCC=C[CH2] + [CH]1CC1,84.1
C-C,C#C[CH2] + [CH]=CCC1CC1,89.7
C-C,[CH]=CCC#C + [CH2]C1CC1,99.0
C-H,C#CCC=CC[C]1CC1 + [H],106.6
C-H,C#CCC=CCC1[CH]C1 + [H],108.9
C-H,C#CCC=[C]CC1CC1 + [H],108.9
C-H,C#CC[C]=CCC1CC1 + [H],109.8
C-C,[C]#C + [CH2]C=CCC1CC1,110.1
C-H,[C]#CCC=CCC1CC1 + [H],133.3

### C#CCC=CCC=C

bond,radicals formed,bond dissociation enthalpy (kcal/mol)
C-H,C#CCC=C[CH]C=C + [H],77.9
C-H,C#C[CH]C=CCC=C + [H],78.6
C-C,C#CCC=C[CH2] + [CH]=C,85.9
C-C,[CH]=CCC#C + [CH2]C=C,87.1
C-C,C#C[CH2] + [CH]=CCC=C,89.8
C-H,C#CCC=CC[C]=C + [H],107.9
C-H,C#CCC=[C]CC=C + [H],109.3
C-H,C#CC[C]=CCC=C + [H],109.8
C-C,[C]#C + [CH2]C=CCC=C,110.1
C-H,[CH]=CCC=CCC#C + [H],111.6
C-H,[C]#CCC=CCC=C + [H],133.4